Calculated vibrations of C=CCOCOC(C)=O, C6H10O3 (gas phase, harmonic)

Harmonic vibrations (cm^-1): 29, 34, 59, 90, 109, 180, 232, 275, 381, 420, 453, 530, 606, 638, 663, 923, 942, 956, 966, 991, 996, 1026, 1049, 1073, 1138, 1194, 1199, 1287, 1302, 1316, 1325, 1386, 1407, 1447, 1464, 1481, 1488, 1509, 1526, 1694, 1794, 3050, 3066, 3067, 3113, 3141, 3144, 3150, 3165, 3183, 3239
Zero-point energy: 98.5 kcal/mol
Entropy at 298.15 K (vibrations below 60 cm^-1 counted as 60): 426.3 J/(mol K)
Rotational constants (GHz): 2.903, 0.829, 0.777